## Conformers (computed, isolated molecules, atoms numbered as in the SMILES, hydrogens last, machine-learned potential, ±0.4 kJ/mol)

### C=C[C@@H](O/C=C\CC#N)C(C)(C)C

conformer: shape | ΔE (kJ/mol)
1: C1-C2-C3-O4 -11°; C2-C3-O4-C5 -75°; C3-O4-C5-C6 167°; C5-C6-C7-C8 -97°; C2-C3-C10-C11 -65° | 0.0
2: C1-C2-C3-O4 -11°; C2-C3-O4-C5 -75°; C3-O4-C5-C6 170°; C5-C6-C7-C8 -121°; C2-C3-C10-C11 55° | 0.3
3: C1-C2-C3-O4 125°; C2-C3-O4-C5 -72°; C3-O4-C5-C6 -175°; C5-C6-C7-C8 120°; C2-C3-C10-C11 61° | 0.5
4: C1-C2-C3-O4 124°; C2-C3-O4-C5 -72°; C3-O4-C5-C6 179°; C5-C6-C7-C8 117°; C2-C3-C10-C11 -61° | 0.5

### CC[C@@H](C(C)C)N(O)c1cccc(C(F)F)c1

1: C1-C2-C3-C4 -177°; C2-C3-C4-C5 -173°; C2-C3-N7-O8 -43°; C3-N7-O8-H31 -116°; C3-N7-C9-C10 -134° | 0.0
2: C1-C2-C3-C4 -53°; C2-C3-C4-C5 -176°; C2-C3-N7-O8 -67°; C3-N7-O8-H31 -121°; C3-N7-C9-C10 61° | 2.7
3: C1-C2-C3-C4 175°; C2-C3-C4-C5 65°; C2-C3-N7-O8 -35°; C3-N7-O8-H31 -117°; C3-N7-C9-C10 -133° | 5.9
4: C1-C2-C3-C4 144°; C2-C3-C4-C5 54°; C2-C3-N7-O8 168°; C3-N7-O8-H31 128°; C3-N7-C9-C10 -101° | 9.5
5: C1-C2-C3-C4 172°; C2-C3-C4-C5 -75°; C2-C3-N7-O8 87°; C3-N7-O8-H31 117°; C3-N7-C9-C10 131° | 9.6

### CO[C@@H]1CCCC[C@@H]1CN

1: C1-O2-C3-C4 -84°; C7-C8-C9-N10 175°; C8-C9-N10-H26 171°; O2 on C3 axial; C9 on C8 equatorial | 0.0
2: C1-O2-C3-C4 -70°; C7-C8-C9-N10 66°; C8-C9-N10-H26 -64°; O2 on C3 axial; C9 on C8 equatorial | 2.9
3: C1-O2-C3-C4 -70°; C7-C8-C9-N10 -50°; C8-C9-N10-H26 -46°; O2 on C3 axial; C9 on C8 equatorial; hydrogen bond N10-H···O2 2.21 Å | 3.1
4: C1-O2-C3-C4 -70°; C7-C8-C9-N10 65°; C8-C9-N10-H26 170°; O2 on C3 axial; C9 on C8 equatorial | 3.1
5: C1-O2-C3-C4 -161°; C7-C8-C9-N10 163°; C8-C9-N10-H26 -173°; O2 on C3 equatorial; C9 on C8 axial; hydrogen bond N10-H···O2 2.24 Å | 4.4

### CO[C@@H]1CCCC[C@H]1CN

1: C1-O2-C3-C4 -84°; C7-C8-C9-N10 62°; C8-C9-N10-H26 165°; O2 on C3 equatorial; C9 on C8 equatorial | 0.0
2: C1-O2-C3-C4 59°; C7-C8-C9-N10 70°; C8-C9-N10-H26 -165°; O2 on C3 equatorial; C9 on C8 equatorial | 5.5
3: C1-O2-C3-C4 61°; C7-C8-C9-N10 69°; C8-C9-N10-H26 64°; O2 on C3 equatorial; C9 on C8 equatorial | 7.6
4: C1-O2-C3-C4 -154°; C7-C8-C9-N10 -173°; C8-C9-N10-H26 66°; O2 on C3 axial; C9 on C8 axial | 7.7
5: C1-O2-C3-C4 54°; C7-C8-C9-N10 -166°; C8-C9-N10-H26 -55°; O2 on C3 equatorial; C9 on C8 equatorial; hydrogen bond N10-H···O2 2.25 Å | 9.1

### O=C(O)N(Br)B(O)O

1: O1-C2-O3-H9 0°; O1-C2-N4-Br5 180°; C2-N4-B6-O7 -180°; N4-B6-O7-H10 180°; N4-B6-O8-H11 0°; hydrogen bond O8-H···O1 1.83 Å | 0.0
2: O1-C2-O3-H9 0°; O1-C2-N4-Br5 0°; C2-N4-B6-O7 -180°; N4-B6-O7-H10 -180°; N4-B6-O8-H11 0° | 14.1
3: O1-C2-O3-H9 0°; O1-C2-N4-Br5 0°; C2-N4-B6-O7 180°; N4-B6-O7-H10 0°; N4-B6-O8-H11 180° | 28.0
4: O1-C2-O3-H9 -180°; O1-C2-N4-Br5 0°; C2-N4-B6-O7 179°; N4-B6-O7-H10 179°; N4-B6-O8-H11 179°; hydrogen bond O3-H···O8 1.74 Å | 41.3

### CN(CC(=O)[C@@H]1CCCNC1)[C@@]1(CCO)CCCSC1

1: C1-N2-C3-C4 -75°; N2-C3-C4-O5 -6°; C3-C4-C6-C7 -104°; C1-N2-C12-C13 164°; N2-C12-C13-C14 -51°; C4 on C6 equatorial; N2 on C12 equatorial; C13 on C12 axial; hydrogen bond O15-H···N2 2.21 Å; hydrogen bond O15-H···O5 2.24 Å | 0.0
2: C1-N2-C3-C4 78°; N2-C3-C4-O5 5°; C3-C4-C6-C7 -50°; C1-N2-C12-C13 -166°; N2-C12-C13-C14 55°; hydrogen bond O15-H···N2 2.14 Å; hydrogen bond O15-H···O5 2.24 Å | 14.9
3: C1-N2-C3-C4 -67°; N2-C3-C4-O5 130°; C3-C4-C6-C7 -67°; C1-N2-C12-C13 160°; N2-C12-C13-C14 -70°; hydrogen bond O15-H···N2 1.89 Å | 25.6
4: C1-N2-C3-C4 64°; N2-C3-C4-O5 -42°; C3-C4-C6-C7 -163°; C1-N2-C12-C13 -93°; N2-C12-C13-C14 72°; C4 on C6 equatorial; N2 on C12 equatorial; C13 on C12 axial | 28.3
5: C1-N2-C3-C4 -144°; N2-C3-C4-O5 -128°; C3-C4-C6-C7 30°; C1-N2-C12-C13 -171°; N2-C12-C13-C14 89°; C4 on C6 equatorial; N2 on C12 equatorial; C13 on C12 axial; hydrogen bond O15-H···O5 2.15 Å | 29.0